## Computed vibrations (gas phase, harmonic)

### CN(C)[C@@H]1C(=O)NC(=O)[C@H]1[S@](C)=O, C7H12N2O3S

Vibrational wavenumbers, cm⁻¹: 32, 63, 92, 128, 136, 136, 186, 212, 241, 245, 247, 250, 342, 352, 382, 416, 441, 480, 527, 607, 629, 656, 668, 696, 742, 806, 880, 902, 950, 956, 993, 1062, 1070, 1105, 1114, 1123, 1152, 1189, 1197, 1204, 1259, 1310, 1323, 1339, 1356, 1375, 1397, 1446, 1454, 1464, 1475, 1489, 1502, 1518, 1532, 1802, 1842, 2988, 3010, 3023, 3045, 3080, 3089, 3100, 3121, 3123, 3150, 3163, 3615
Zero-point energy: 124.4 kcal/mol
Entropy at 298.15 K (vibrations below 60 cm^-1 counted as 60): 484.6 J/(mol K)
Rotational constants (GHz): 0.903, 0.663, 0.485

### COC(=O)[C@@H]1C(=O)NC(=O)[C@@H]1C(=O)O, C7H7NO6

Vibrational wavenumbers, cm⁻¹: 39, 58, 83, 117, 136, 154, 166, 197, 221, 264, 312, 365, 411, 415, 490, 586, 603, 638, 655, 659, 686, 742, 782, 801, 821, 868, 924, 964, 1010, 1019, 1094, 1186, 1192, 1208, 1229, 1239, 1253, 1282, 1314, 1369, 1377, 1390, 1449, 1481, 1498, 1506, 1788, 1788, 1842, 1853, 3050, 3074, 3161, 3161, 3194, 3534, 3621
Zero-point energy: 94.8 kcal/mol
Entropy at 298.15 K (vibrations below 60 cm^-1 counted as 60): 468.6 J/(mol K)
Rotational constants (GHz): 0.917, 0.712, 0.466

### COC(=O)[C@@H]1C(=O)NC(=O)[C@H]1C(=O)O, C7H7NO6

Vibrational wavenumbers, cm⁻¹: 32, 48, 80, 91, 135, 146, 149, 180, 219, 271, 307, 367, 414, 424, 480, 590, 616, 640, 645, 668, 692, 707, 760, 770, 805, 915, 929, 977, 1007, 1035, 1142, 1185, 1189, 1201, 1217, 1228, 1246, 1282, 1311, 1363, 1386, 1397, 1438, 1482, 1498, 1505, 1787, 1795, 1844, 1851, 3042, 3073, 3105, 3159, 3193, 3567, 3616
Zero-point energy: 94.6 kcal/mol
Entropy at 298.15 K (vibrations below 60 cm^-1 counted as 60): 474.1 J/(mol K)
Rotational constants (GHz): 1.048, 0.542, 0.410

### COC(=O)[C@@H]1C(=O)NC(=O)[C@@H]1C(C)(C)C, C10H15NO4

Vibrational wavenumbers, cm⁻¹: 52, 76, 86, 107, 126, 150, 163, 172, 208, 236, 243, 271, 275, 290, 318, 330, 365, 385, 399, 450, 506, 559, 579, 610, 636, 655, 709, 762, 800, 836, 845, 893, 943, 956, 956, 972, 998, 1037, 1057, 1069, 1105, 1181, 1186, 1218, 1222, 1223, 1253, 1279, 1297, 1310, 1332, 1350, 1372, 1378, 1405, 1409, 1437, 1479, 1490, 1492, 1496, 1501, 1506, 1516, 1520, 1532, 1799, 1804, 1844, 3006, 3027, 3031, 3044, 3067, 3098, 3102, 3114, 3125, 3134, 3141, 3145, 3152, 3187, 3627
Zero-point energy: 155.8 kcal/mol
Entropy at 298.15 K (vibrations below 60 cm^-1 counted as 60): 510.9 J/(mol K)
Rotational constants (GHz): 0.759, 0.594, 0.462

### COC(=O)[C@@H]1C(=O)NC(=O)[C@@H]1CC#N, C8H8N2O4

Vibrational wavenumbers, cm⁻¹: 17, 43, 56, 111, 119, 137, 152, 187, 219, 231, 273, 346, 365, 375, 411, 498, 571, 612, 619, 639, 665, 716, 779, 801, 852, 916, 932, 945, 983, 1018, 1064, 1158, 1185, 1196, 1207, 1227, 1239, 1262, 1288, 1336, 1364, 1379, 1382, 1389, 1476, 1482, 1498, 1503, 1783, 1809, 1853, 2298, 3067, 3073, 3088, 3134, 3140, 3160, 3194, 3621
Zero-point energy: 102.1 kcal/mol
Entropy at 298.15 K (vibrations below 60 cm^-1 counted as 60): 481.6 J/(mol K)
Rotational constants (GHz): 0.917, 0.669, 0.443

### COC(=O)[C@@H]1C(=O)NC(=O)[C@H]1CC#N, C8H8N2O4

Vibrational wavenumbers, cm⁻¹: 32, 41, 63, 91, 97, 137, 148, 175, 207, 228, 298, 320, 360, 380, 426, 505, 593, 601, 623, 645, 661, 700, 765, 793, 832, 888, 941, 959, 997, 1035, 1070, 1148, 1185, 1189, 1207, 1220, 1241, 1251, 1310, 1330, 1352, 1375, 1383, 1409, 1473, 1482, 1498, 1506, 1792, 1812, 1854, 2298, 3064, 3072, 3074, 3077, 3125, 3158, 3192, 3622
Zero-point energy: 101.9 kcal/mol
Entropy at 298.15 K (vibrations below 60 cm^-1 counted as 60): 486.1 J/(mol K)
Rotational constants (GHz): 1.005, 0.519, 0.440